# Bond strengths, computed (gas phase, 298.15 K, machine-learned potential, ±2 kJ/mol)

## CC(=O)OC1CC(C(C)C)CO1

bond	radicals formed	bond dissociation enthalpy (kJ/mol)
C-H	[CH2]C(C)C1COC(OC(C)=O)C1 + hydrogen atom ([H])	426.7
C-H	CC(=O)OC1[CH]C(C(C)C)CO1 + hydrogen atom ([H])	415.9
C-H	[CH2]C(=O)OC1CC(C(C)C)CO1 + hydrogen atom ([H])	412.3
C-H	CC(=O)O[C]1CC(C(C)C)CO1 + hydrogen atom ([H])	412.0
C-H	C[C](C)C1COC(OC(C)=O)C1 + hydrogen atom ([H])	409.8
C-O	acetyl radical (C[C]=O) + CC(C)C1COC([O])C1	408.5
C-H	CC(=O)OC1C[C](C(C)C)CO1 + hydrogen atom ([H])	407.9
C-H	CC(=O)OC1CC(C(C)C)[CH]O1 + hydrogen atom ([H])	398.2
C-C	methyl radical ([CH3]) + CC(C)C1COC(O[C]=O)C1	389.8
C-O	CC([O])=O + CC(C)C1C[CH]OC1	377.8
C-C	C[CH]C1COC(OC(C)=O)C1 + methyl radical ([CH3])	370.8
C-C	CC(=O)OC1C[CH]CO1 + isopropyl radical (C[CH]C)	362.1

## CC(=O)Oc1cc2ccc(C)cc2o1

bond	radicals formed	bond dissociation enthalpy (kJ/mol)
C-H	CC(=O)Oc1[c]c2ccc(C)cc2o1 + hydrogen atom ([H])	506.2
C-H	CC(=O)Oc1cc2ccc(C)[c]c2o1 + hydrogen atom ([H])	481.1
C-H	CC(=O)Oc1cc2[c]cc(C)cc2o1 + hydrogen atom ([H])	474.7
C-H	CC(=O)Oc1cc2c[c]c(C)cc2o1 + hydrogen atom ([H])	472.8
C-O	CC([O])=O + Cc1ccc2c[c]oc2c1	446.2
C-C	CC(=O)Oc1cc2cc[c]cc2o1 + methyl radical ([CH3])	432.4
C-H	[CH2]C(=O)Oc1cc2ccc(C)cc2o1 + hydrogen atom ([H])	409.8
C-C	methyl radical ([CH3]) + Cc1ccc2cc(O[C]=O)oc2c1	399.5
C-H	[CH2]c1ccc2cc(OC(C)=O)oc2c1 + hydrogen atom ([H])	370.7
C-O	acetyl radical (C[C]=O) + Cc1ccc2cc([O])oc2c1	228.5

## CC(=O)OCNc1cccc(C#N)c1

bond	radicals formed	bond dissociation enthalpy (kJ/mol)
C-C	CC(=O)OCNc1c[c]ccc1 + [C]#N	560.5
C-H	CC(=O)OCNc1cc[c]c(C#N)c1 + hydrogen atom ([H])	483.3
C-H	CC(=O)OCNc1[c]c(C#N)ccc1 + hydrogen atom ([H])	479.0
C-H	CC(=O)OCNc1c[c]cc(C#N)c1 + hydrogen atom ([H])	474.0
C-H	CC(=O)OCNc1[c]ccc(C#N)c1 + hydrogen atom ([H])	473.6
C-N	CC(=O)OC[NH] + N#Cc1c[c]ccc1	441.0
C-O	acetyl radical (C[C]=O) + N#Cc1cccc(NC[O])c1	427.9
C-H	[CH2]C(=O)OCNc1cccc(C#N)c1 + hydrogen atom ([H])	412.3
C-H	CC(=O)O[CH]Nc1cccc(C#N)c1 + hydrogen atom ([H])	410.0
C-C	methyl radical ([CH3]) + N#Cc1cccc(NCO[C]=O)c1	396.6
N-H	CC(=O)OC[N]c1cccc(C#N)c1 + hydrogen atom ([H])	395.6
C-O	CC([O])=O + [CH2]Nc1cccc(C#N)c1	357.6
C-N	[CH2]OC(C)=O + N#Cc1cccc([NH])c1	334.9